Computed bonds broken and formed (gas phase, 298.15 K, bond dissociation enthalpies in kcal/mol, from a machine-learned potential, ±0.5 kcal/mol):

CC(C)C1CCNC(=O)C1 + water, O -> CC(O)C1CCNC(=O)C1 + methane, C: ΔH 6.2 kcal/mol
  broken: C-C in CC(C)C1CCNC(=O)C1 87.7, O-H in water, O 118.6
  formed: C-O in CC(O)C1CCNC(=O)C1 95.4, C-H in methane, C 104.7